Isomers of C12H15F3N2 (computed, gas phase, 298.15 K, machine-learned potential, ±3 kJ/mol)

| isomer | relative enthalpy (kJ/mol) |
| --- | --- |
| CC(C)(C)c1nc(C2CC2)cc(C(F)(F)F)n1 | 16.3 |
| CN(C)[C@@H]1NC[C@H](C(F)(F)F)c2ccccc21 | 4.0 |
| FC(F)(F)N1CCN(Cc2ccccc2)CC1 | 0.0 |
| C=C[C@@H](NN)[C@@H](C)c1ccc(F)cc1C(F)F | 175.0 |